Computed tautomeric equilibria (isolated molecules, 298.15 K, from a machine-learned potential, ±0.5 kcal/mol)

tautomer A: tautomer B; ΔH (A to B) (kcal/mol); ΔG (A to B) (kcal/mol)
COCOC(=O)C(N)C(N)=O: COCOC(=O)C(N)=C(N)O; 6.0; 6.6
COCOC(=O)C(N)C(N)=O: COCOC(O)=C(N)C(=N)O; 29.0; 29.4
COCOC(=O)C(N)C(N)=O: COCOC(=O)C(=N)C(N)O; 23.3; 23.1
COCOC(=O)C(N)C(N)=O: COCOC(O)=C(N)C(N)=O; 9.0; 9.2
COCOC(=O)C(N)CO: COCOC(O)C(N)C=O; 13.1; 13.4
COCOC(=O)C(N)CO: COCOC(O)=C(N)CO; 21.1; 21.5
COCOC(=O)C(N)CO: COCOC(O)C(=N)CO; 17.5; 17.8
COCOC(=O)C(N)CO: COCOC(O)C(N)=CO; 17.5; 18.1
COCOC(=O)C(N)Cc1ccccc1: COCOC(O)C(=N)Cc1ccccc1; 17.9; 17.4
COCOC(=O)C(N)Cc1ccccc1: COCOC(O)C(N)=Cc1ccccc1; 17.0; 16.9
COCOC(=O)C(N)Cc1ccccc1: COCOC(O)=C(N)Cc1ccccc1; 19.8; 19.8
COCOC(=O)C(N)F: COCOC(O)=C(N)F; 26.5; 26.5
COCOC(=O)C(N)F: COCOC(O)C(=N)F; 16.9; 16.7
COCOC(=O)C(N)N: COCOC(O)C(=N)N; 6.9; 7.8
COCOC(=O)C(N)N: COCOC(O)=C(N)N; 20.0; 20.5
COCOC(=O)C(N)S: COCOC(O)C(N)=S; 4.6; 5.6
COCOC(=O)C(N)S: COCOC(O)C(=N)S; 14.9; 15.6
COCOC(=O)C(N)S: COCOC(O)=C(N)S; 18.4; 18.9